**Conformers of CP(C)COCOCCC(=O)O (calculated, gas phase, atoms numbered as in the SMILES, hydrogens last, machine-learned potential, ±0.4 kJ/mol)**

{"conformer": "1", "shape": "C1-P2-C4-O5 -52°; P2-C4-O5-C6 173°; C4-O5-C6-O7 -67°; O5-C6-O7-C8 -64°; C6-O7-C8-C9 -163°", "relative_energy_kj_per_mol": 0.0}
{"conformer": "2", "shape": "C1-P2-C4-O5 -169°; P2-C4-O5-C6 -174°; C4-O5-C6-O7 70°; O5-C6-O7-C8 80°; C6-O7-C8-C9 -69°", "relative_energy_kj_per_mol": 7.4}
{"conformer": "3", "shape": "C1-P2-C4-O5 -174°; P2-C4-O5-C6 -173°; C4-O5-C6-O7 66°; O5-C6-O7-C8 66°; C6-O7-C8-C9 176°", "relative_energy_kj_per_mol": 8.4}
{"conformer": "4", "shape": "C1-P2-C4-O5 -49°; P2-C4-O5-C6 174°; C4-O5-C6-O7 70°; O5-C6-O7-C8 72°; C6-O7-C8-C9 -90°", "relative_energy_kj_per_mol": 8.6}
{"conformer": "5", "shape": "C1-P2-C4-O5 -51°; P2-C4-O5-C6 -179°; C4-O5-C6-O7 175°; O5-C6-O7-C8 86°; C6-O7-C8-C9 -71°; hydrogen bond O12-H···O5 1.81 Å", "relative_energy_kj_per_mol": 13.6}